# Enthalpies of homolysis (calculated, gas phase, 298.15 K, from a machine-learned potential, ±0.5 kcal/mol)

## CS(=O)(=O)Cc1ccc(N)cc1

| bond | radicals formed | enthalpy of homolysis (kcal/mol) |
| --- | --- | --- |
| C-S | C[S](=O)=O + [CH2]c1ccc(N)cc1 | 60.8 |
| C-S | [CH3] + Nc1ccc(C[S](=O)=O)cc1 | 71.8 |
| C-H | CS(=O)(=O)[CH]c1ccc(N)cc1 + [H] | 89.6 |
| N-H | CS(=O)(=O)Cc1ccc([NH])cc1 + [H] | 91.6 |
| C-H | [CH2]S(=O)(=O)Cc1ccc(N)cc1 + [H] | 104.6 |
| C-N | CS(=O)(=O)Cc1cc[c]cc1 + [NH2] | 105.0 |
| C-C | [CH2]S(C)(=O)=O + Nc1cc[c]cc1 | 108.3 |
| C-H | CS(=O)(=O)Cc1c[c]c(N)cc1 + [H] | 113.5 |
| C-H | CS(=O)(=O)Cc1[c]cc(N)cc1 + [H] | 113.9 |

## CS(=O)(=O)Cc1ccc([N+](=O)[O-])cc1

| bond | radicals formed | enthalpy of homolysis (kcal/mol) |
| --- | --- | --- |
| C-S | C[S](=O)=O + [CH2]c1ccc([N+](=O)[O-])cc1 | 58.9 |
| C-S | [CH3] + O=[N+]([O-])c1ccc(C[S](=O)=O)cc1 | 72.6 |
| C-N | CS(=O)(=O)Cc1cc[c]cc1 + O=[N+][O-] | 72.9 |
| C-H | CS(=O)(=O)[CH]c1ccc([N+](=O)[O-])cc1 + [H] | 92.1 |
| C-H | [CH2]S(=O)(=O)Cc1ccc([N+](=O)[O-])cc1 + [H] | 104.8 |
| C-C | [CH2]S(C)(=O)=O + O=[N+]([O-])c1cc[c]cc1 | 106.3 |
| C-H | CS(=O)(=O)Cc1[c]cc([N+](=O)[O-])cc1 + [H] | 114.9 |
| C-H | CS(=O)(=O)Cc1c[c]c([N+](=O)[O-])cc1 + [H] | 115.8 |

## CS(=O)(=O)Cc1ccco1

| bond | radicals formed | enthalpy of homolysis (kcal/mol) |
| --- | --- | --- |
| C-S | C[S](=O)=O + [CH2]c1ccco1 | 56.5 |
| C-S | [CH3] + O=[S](=O)Cc1ccco1 | 72.3 |
| C-H | CS(=O)(=O)[CH]c1ccco1 + [H] | 86.4 |
| C-H | [CH2]S(=O)(=O)Cc1ccco1 + [H] | 104.9 |
| C-C | [CH2]S(C)(=O)=O + [c]1ccco1 | 114.7 |
| C-H | CS(=O)(=O)Cc1cc[c]o1 + [H] | 120.2 |
| C-H | CS(=O)(=O)Cc1c[c]co1 + [H] | 120.2 |
| C-H | CS(=O)(=O)Cc1[c]cco1 + [H] | 120.9 |

## CS(C)(=O)=O

| bond | radicals formed | enthalpy of homolysis (kcal/mol) |
| --- | --- | --- |
| C-S | [CH3] + C[S](=O)=O | 72.3 |
| C-H | [CH2]S(C)(=O)=O + [H] | 104.6 |

## C[Si](C)(C)CS(C)(=O)=O

| bond | radicals formed | enthalpy of homolysis (kcal/mol) |
| --- | --- | --- |
| C-S | C[Si](C)(C)C[S](=O)=O + [CH3] | 71.2 |
| C-S | [CH2][Si](C)(C)C + C[S](=O)=O | 73.5 |
| C-Si | [CH3] + C[Si](C)CS(C)(=O)=O | 92.7 |
| C-Si | C[Si](C)C + [CH2]S(C)(=O)=O | 97.4 |
| C-H | C[Si](C)(C)[CH]S(C)(=O)=O + [H] | 100.0 |
| C-H | [CH2][Si](C)(C)CS(C)(=O)=O + [H] | 101.3 |
| C-H | [CH2]S(=O)(=O)C[Si](C)(C)C + [H] | 104.5 |

## Cc1ccc(CS(C)(=O)=O)cc1

| bond | radicals formed | enthalpy of homolysis (kcal/mol) |
| --- | --- | --- |
| C-S | [CH2]c1ccc(C)cc1 + C[S](=O)=O | 60.9 |
| C-S | Cc1ccc(C[S](=O)=O)cc1 + [CH3] | 72.2 |
| C-H | [CH2]c1ccc(CS(C)(=O)=O)cc1 + [H] | 89.5 |
| C-H | Cc1ccc([CH]S(C)(=O)=O)cc1 + [H] | 91.4 |
| C-C | [CH3] + CS(=O)(=O)Cc1cc[c]cc1 | 103.8 |
| C-H | [CH2]S(=O)(=O)Cc1ccc(C)cc1 + [H] | 104.6 |
| C-C | Cc1cc[c]cc1 + [CH2]S(C)(=O)=O | 107.3 |
| C-H | Cc1c[c]c(CS(C)(=O)=O)cc1 + [H] | 112.6 |
| C-H | Cc1[c]cc(CS(C)(=O)=O)cc1 + [H] | 112.8 |